Geometry and vibrations, calculated (isolated molecules, Å, at the energy minimum)

COC(=O)CCC(=O)NCCl, C6H10ClNO3:

21
COC(=O)CCC(=O)NCCl C6H10ClNO3
C -2.4374 -2.0421 1.0181
O -1.6317 -0.9844 1.5577
C -1.1957 -0.1011 0.6602
O -1.4690 -0.1597 -0.5169
C -0.3575 0.9708 1.3080
C 0.3120 1.9033 0.3013
C 1.5021 1.2355 -0.3538
O 2.6314 1.3466 0.0788
N 1.2042 0.4820 -1.4625
C 2.1707 -0.4074 -1.9850
Cl 2.1786 -2.0021 -1.1200
H -1.8504 -2.6388 0.3254
H -2.7452 -2.6343 1.8713
H -3.2994 -1.6314 0.4999
H -1.0226 1.5366 1.9623
H 0.3783 0.4939 1.9552
H 0.6928 2.7780 0.8213
H -0.4145 2.2197 -0.4461
H 0.2280 0.2649 -1.6033
H 3.1601 0.0101 -1.8499
H 1.9651 -0.6401 -3.0220

Frequencies (harmonic, cm-1): 19, 42, 64, 76, 123, 163, 178, 181, 236, 291, 341, 370, 430, 483, 572, 620, 662, 687, 706, 766, 832, 866, 950, 990, 1022, 1051, 1070, 1148, 1186, 1187, 1219, 1228, 1265, 1276, 1298, 1341, 1378, 1408, 1467, 1480, 1483, 1487, 1498, 1508, 1566, 1764, 1779, 3062, 3069, 3077, 3110, 3129, 3144, 3154, 3187, 3206, 3562
Zero-point energy: 4.554 eV
Entropy at 298.15 K (vibrations below 60 cm^-1 counted as 60): 462.7 J/(mol K)
Rotational constants (GHz): 1.172, 0.662, 0.490

Cc1ccc(C[C@](N)(C#N)OC(F)(F)F)cc1, C11H11F3N2O:

28
Cc1ccc(C[C@](N)(C#N)OC(F)(F)F)cc1 C11H11F3N2O
C -0.8386 -3.3284 2.7141
C -0.8604 -2.2737 1.6448
C -0.0348 -2.3741 0.5239
C -0.0271 -1.3876 -0.4527
C -0.8507 -0.2673 -0.3367
C -0.8362 0.8201 -1.3752
C 0.2850 1.8442 -1.1407
N 0.2100 2.3835 0.1654
C 0.1457 2.9396 -2.1243
N -0.0096 3.7831 -2.8981
O 1.5078 1.0819 -1.4188
C 2.6667 1.7182 -1.6566
F 2.8478 2.7909 -0.8726
F 3.6542 0.8684 -1.4278
F 2.7699 2.1395 -2.9140
C -1.6853 -0.1686 0.7754
C -1.6887 -1.1590 1.7524
H -1.7799 -3.3538 3.2594
H -0.6607 -4.3147 2.2896
H -0.0432 -3.1304 3.4336
H 0.6076 -3.2380 0.4131
H 0.6235 -1.4847 -1.3109
H -1.7734 1.3735 -1.3566
H -0.6994 0.4086 -2.3735
H 0.2290 1.6465 0.8572
H 0.9322 3.0618 0.3507
H -2.3419 0.6863 0.8746
H -2.3496 -1.0656 2.6043

Frequencies (harmonic, cm-1): 19, 32, 35, 54, 66, 98, 129, 137, 176, 211, 240, 318, 335, 354, 358, 390, 400, 418, 435, 483, 489, 545, 552, 582, 611, 636, 651, 710, 732, 761, 776, 805, 827, 849, 858, 886, 961, 970, 989, 1003, 1014, 1022, 1042, 1066, 1133, 1200, 1206, 1210, 1232, 1246, 1251, 1279, 1303, 1324, 1334, 1356, 1400, 1419, 1446, 1481, 1497, 1502, 1556, 1623, 1663, 1667, 2299, 3041, 3077, 3108, 3131, 3133, 3170, 3175, 3186, 3196, 3531, 3637
Zero-point energy: 5.705 eV
Entropy at 298.15 K (vibrations below 60 cm^-1 counted as 60): 539.4 J/(mol K)
Rotational constants (GHz): 0.906, 0.265, 0.231

CO[C@H](O)c1cccc(S(N)(=O)=O)c1, C8H11NO4S:

25
CO[C@H](O)c1cccc(S(N)(=O)=O)c1 C8H11NO4S
C 2.3542 2.2131 2.7560
O 1.1749 1.7408 2.1252
C 1.4459 0.9537 1.0054
O 2.0561 1.6837 -0.0264
C 0.1501 0.3126 0.5611
C -0.9304 0.1812 1.4316
C -2.1121 -0.4135 1.0023
C -2.2269 -0.8926 -0.2961
C -1.1389 -0.7691 -1.1520
S -1.2667 -1.3724 -2.8021
N -0.7160 -2.9179 -2.6928
O -2.6548 -1.4432 -3.1281
O -0.3325 -0.6463 -3.6005
C 0.0447 -0.1693 -0.7406
H 2.9297 2.8506 2.0866
H 2.9785 1.3754 3.0773
H 2.0375 2.7817 3.6242
H 2.1849 0.1876 1.2642
H 1.4027 2.3001 -0.3714
H -0.8449 0.5651 2.4364
H -2.9500 -0.4939 1.6797
H -3.1436 -1.3377 -0.6535
H -1.4383 -3.5832 -2.9251
H 0.1306 -3.0467 -3.2267
H 0.8654 -0.0598 -1.4349

Frequencies (harmonic, cm-1): 17, 27, 89, 109, 118, 153, 167, 183, 228, 266, 297, 318, 351, 369, 396, 426, 449, 476, 496, 542, 570, 612, 621, 667, 702, 744, 813, 876, 908, 947, 958, 1008, 1010, 1015, 1069, 1090, 1111, 1127, 1145, 1186, 1188, 1191, 1225, 1243, 1282, 1314, 1338, 1388, 1413, 1439, 1458, 1481, 1498, 1515, 1523, 1589, 1629, 1650, 3016, 3020, 3101, 3156, 3195, 3211, 3216, 3225, 3542, 3659, 3801
Zero-point energy: 5.279 eV
Entropy at 298.15 K (vibrations below 60 cm^-1 counted as 60): 492.7 J/(mol K)
Rotational constants (GHz): 1.413, 0.318, 0.277